# Calculated bond dissociation enthalpies (isolated molecules, 298.15 K, some bonds left out, ±3 kJ/mol)

## O=C(CS)SCCF

bond  radicals formed         bond dissociation enthalpy (kJ/mol)
C-F   [CH2]CSC(=O)CS + [F]    466.5
C-H   O=C(CS)SC[CH]F + [H]    411.9
C-H   O=C(CS)S[CH]CF + [H]    400.8
S-H   O=C(C[S])SCCF + [H]     367.8
C-C   [CH2]SC(=O)CS + [CH2]F  359.9
C-H   O=C([CH]S)SCCF + [H]    344.6
C-C   O=[C]SCCF + [CH2]S      317.7
C-S   O=[C]CS + FCC[S]        315.5
C-S   O=C([S])CS + [CH2]CF    313.4
C-S   [CH2]C(=O)SCCF + [SH]   285.7

## CC(=O)c1cccc(Nc2ccccc2P(C)C)c1

bond  radicals formed                           bond dissociation enthalpy (kJ/mol)
C-H   CC(=O)c1cccc(Nc2cc[c]cc2P(C)C)c1 + [H]    473.1
C-H   CC(=O)c1[c]ccc(Nc2ccccc2P(C)C)c1 + [H]    472.4
C-H   CC(=O)c1cccc(Nc2c[c]ccc2P(C)C)c1 + [H]    470.8
C-H   CC(=O)c1c[c]cc(Nc2ccccc2P(C)C)c1 + [H]    470.3
C-H   CC(=O)c1cc[c]c(Nc2ccccc2P(C)C)c1 + [H]    470.0
C-H   CC(=O)c1cccc(Nc2[c]cccc2P(C)C)c1 + [H]    467.1
C-H   CC(=O)c1[c]c(Nc2ccccc2P(C)C)ccc1 + [H]    465.9
C-H   CC(=O)c1cccc(Nc2ccc[c]c2P(C)C)c1 + [H]    463.7
C-C   C[C]=O + CP(C)c1ccccc1Nc1c[c]ccc1         408.8
C-H   [CH2]P(C)c1ccccc1Nc1cccc(C(C)=O)c1 + [H]  406.1
C-H   [CH2]C(=O)c1cccc(Nc2ccccc2P(C)C)c1 + [H]  403.7
C-N   CC(=O)c1c[c]ccc1 + CP(C)c1ccccc1[NH]      376.5
C-N   CC(=O)c1cccc([NH])c1 + CP(C)c1[c]cccc1    374.2
C-P   CC(=O)c1cccc(Nc2[c]cccc2)c1 + C[P]C       358.7
N-H   CC(=O)c1cccc([N]c2ccccc2P(C)C)c1 + [H]    358.7
C-C   [CH3] + CP(C)c1ccccc1Nc1cccc([C]=O)c1     355.5
C-P   C[P]c1ccccc1Nc1cccc(C(C)=O)c1 + [CH3]     295.5

## O=C(O)CC(O)C=Cc1ccc([N+](=O)[O-])cc1

bond  radicals formed                                bond dissociation enthalpy (kJ/mol)
C-C   [CH]=CC(O)CC(=O)O + O=[N+]([O-])c1cc[c]cc1     490.7
C-H   O=C(O)CC(O)C=Cc1c[c]c([N+](=O)[O-])cc1 + [H]   483.5
C-H   O=C(O)CC(O)C=Cc1[c]cc([N+](=O)[O-])cc1 + [H]   472.4
O-H   [O]C(=O)CC(O)C=Cc1ccc([N+](=O)[O-])cc1 + [H]   467.5
O-H   [O]C(C=Cc1ccc([N+](=O)[O-])cc1)CC(=O)O + [H]   459.6
C-O   O=[C]CC(O)C=Cc1ccc([N+](=O)[O-])cc1 + [OH]     458.8
C-H   O=C(O)CC(O)[C]=Cc1ccc([N+](=O)[O-])cc1 + [H]   456.0
C-H   O=C(O)CC(O)C=[C]c1ccc([N+](=O)[O-])cc1 + [H]   430.0
C-C   O=C(O)C[CH]O + [CH]=Cc1ccc([N+](=O)[O-])cc1    405.2
C-H   O=C(O)[CH]C(O)C=Cc1ccc([N+](=O)[O-])cc1 + [H]  402.5
C-C   O=[C]O + [CH2]C(O)C=Cc1ccc([N+](=O)[O-])cc1    397.0
C-O   O=C(O)C[CH]C=Cc1ccc([N+](=O)[O-])cc1 + [OH]    326.0
C-H   O=C(O)C[C](O)C=Cc1ccc([N+](=O)[O-])cc1 + [H]   307.7
C-C   [CH2]C(=O)O + O=[N+]([O-])c1ccc(C=C[CH]O)cc1   268.3

## C=Cc1c(C(C)=O)sc(CCCc2cnc3ccccc3n2)c1N

bond  radicals formed                                    bond dissociation enthalpy (kJ/mol)
C-C   [CH]=C + CC(=O)c1[c]c(N)c(CCCc2cnc3ccccc3n2)s1     496.5
C-H   C=Cc1c(C(C)=O)sc(CCCc2cnc3[c]cccc3n2)c1N + [H]     480.5
C-C   C=Cc1c(N)[c]sc1C(C)=O + [CH2]CCc1cnc2ccccc2n1      478.4
C-H   C=Cc1c(C(C)=O)sc(CCCc2cnc3ccc[c]c3n2)c1N + [H]     477.8
C-H   C=Cc1c(C(C)=O)sc(CCCc2cnc3c[c]ccc3n2)c1N + [H]     473.3
C-H   C=Cc1c(C(C)=O)sc(CCCc2cnc3cc[c]cc3n2)c1N + [H]     472.3
C-H   [CH]=Cc1c(C(C)=O)sc(CCCc2cnc3ccccc3n2)c1N + [H]    467.2
C-N   C=Cc1[c]c(CCCc2cnc3ccccc3n2)sc1C(C)=O + [NH2]      441.5
C-H   C=Cc1c(C(C)=O)sc(CCCc2[c]nc3ccccc3n2)c1N + [H]     440.0
C-C   C=Cc1[c]sc(CCCc2cnc3ccccc3n2)c1N + C[C]=O          438.6
C-C   [CH2]CCc1sc(C(C)=O)c(C=C)c1N + [c]1cnc2ccccc2n1    437.5
C-H   C=Cc1c(C(C)=O)sc(C[CH]Cc2cnc3ccccc3n2)c1N + [H]    412.8
C-H   C=[C]c1c(C(C)=O)sc(CCCc2cnc3ccccc3n2)c1N + [H]     412.8
C-H   [CH2]C(=O)c1sc(CCCc2cnc3ccccc3n2)c(N)c1C=C + [H]   404.3
N-H   C=Cc1c(C(C)=O)sc(CCCc2cnc3ccccc3n2)c1[NH] + [H]    377.2
C-H   C=Cc1c(C(C)=O)sc(CC[CH]c2cnc3ccccc3n2)c1N + [H]    366.2
C-C   C=Cc1c([C]=O)sc(CCCc2cnc3ccccc3n2)c1N + [CH3]      357.0
C-C   [CH2]Cc1sc(C(C)=O)c(C=C)c1N + [CH2]c1cnc2ccccc2n1  347.1
C-H   C=Cc1c(C(C)=O)sc([CH]CCc2cnc3ccccc3n2)c1N + [H]    343.8
C-C   [CH2]c1sc(C(C)=O)c(C=C)c1N + [CH2]Cc1cnc2ccccc2n1  321.4

## C=C(C)C1=NNCC1

bond  radicals formed           bond dissociation enthalpy (kJ/mol)
C-C   C=[C]C + [C]1=NNCC1       491.5
C-H   [CH]=C(C)C1=NNCC1 + [H]   469.4
C-C   C=[C]C1=NNCC1 + [CH3]     390.5
C-H   [CH2]C(=C)C1=NNCC1 + [H]  379.9
C-H   C=C(C)C1=NN[CH]C1 + [H]   371.1
C-H   C=C(C)C1=NNC[CH]1 + [H]   352.6
N-H   C=C(C)C1=N[N]CC1 + [H]    347.9

## C=Cc1cccc(OCS(C)(=O)=O)c1

bond  radicals formed                     bond dissociation enthalpy (kJ/mol)
C-C   [CH]=C + CS(=O)(=O)COc1c[c]ccc1     487.5
C-H   C=Cc1cc[c]c(OCS(C)(=O)=O)c1 + [H]   479.3
C-H   C=Cc1[c]ccc(OCS(C)(=O)=O)c1 + [H]   475.5
C-H   C=Cc1c[c]cc(OCS(C)(=O)=O)c1 + [H]   472.4
C-H   C=Cc1[c]c(OCS(C)(=O)=O)ccc1 + [H]   471.8
C-H   [CH]=Cc1cccc(OCS(C)(=O)=O)c1 + [H]  466.6
C-H   C=[C]c1cccc(OCS(C)(=O)=O)c1 + [H]   434.6
C-O   C=Cc1c[c]ccc1 + CS(=O)(=O)C[O]      428.9
C-H   C=Cc1cccc(O[CH]S(C)(=O)=O)c1 + [H]  404.9
C-S   C=Cc1cccc(OC[S](=O)=O)c1 + [CH3]    301.6
C-O   C=Cc1cccc([O])c1 + [CH2]S(C)(=O)=O  278.9
C-S   [CH2]Oc1cccc(C=C)c1 + C[S](=O)=O    277.5